# Tautomeric equilibria (calculated, isolated molecules, 298.15 K, from a machine-learned potential, ±2 kJ/mol)

tautomer A	tautomer B	ΔH (A to B) (kJ/mol)	ΔG (A to B) (kJ/mol)	B at equilibrium (%)
COC(=O)c1ccnc(C(=N)O)n1	COC(=O)c1ccnc(C(N)=O)n1	-46	-49	>99